Vibrations, calculated (isolated molecules, harmonic):

O=C(N[C@@H]1CCCCNCC1)[C@H]1CCCC[C@@H]1Cl, C14H25ClN2O

Vibrational wavenumbers, cm⁻¹: 21, 29, 46, 73, 80, 127, 146, 149, 174, 186, 214, 232, 275, 279, 305, 310, 326, 362, 375, 395, 405, 423, 454, 466, 501, 507, 525, 597, 667, 739, 753, 759, 766, 819, 825, 833, 862, 877, 886, 902, 922, 948, 954, 971, 986, 1013, 1035, 1047, 1060, 1064, 1078, 1097, 1117, 1118, 1139, 1153, 1156, 1168, 1179, 1198, 1209, 1235, 1246, 1249, 1267, 1281, 1287, 1298, 1306, 1315, 1316, 1332, 1359, 1362, 1365, 1376, 1377, 1381, 1388, 1390, 1402, 1405, 1408, 1415, 1423, 1479, 1483, 1486, 1489, 1491, 1493, 1498, 1504, 1509, 1514, 1523, 1547, 1734, 2945, 3002, 3009, 3021, 3023, 3028, 3030, 3030, 3033, 3037, 3043, 3055, 3060, 3074, 3078, 3081, 3086, 3089, 3090, 3094, 3095, 3105, 3110, 3571, 3628
Zero-point energy: 242.5 kcal/mol
Entropy at 298.15 K (vibrations below 60 cm^-1 counted as 60): 567.7 J/(mol K)
Rotational constants (GHz): 0.861, 0.167, 0.154

O=C(N[C@@H]1CCCCNO1)c1cncnn1, C9H13N5O2

Vibrational wavenumbers, cm⁻¹: 27, 36, 55, 69, 129, 154, 210, 217, 266, 292, 327, 347, 380, 392, 418, 432, 487, 537, 586, 620, 640, 661, 744, 752, 791, 798, 832, 851, 863, 896, 941, 951, 978, 1013, 1019, 1040, 1044, 1065, 1079, 1109, 1124, 1142, 1150, 1158, 1193, 1208, 1236, 1251, 1291, 1311, 1318, 1350, 1380, 1393, 1395, 1403, 1412, 1414, 1446, 1474, 1481, 1487, 1494, 1499, 1559, 1563, 1612, 1753, 3013, 3030, 3039, 3045, 3075, 3082, 3088, 3090, 3123, 3210, 3213, 3503, 3590
Zero-point energy: 148.2 kcal/mol
Entropy at 298.15 K (vibrations below 60 cm^-1 counted as 60): 491.0 J/(mol K)
Rotational constants (GHz): 1.394, 0.243, 0.228

O=C(N[C@@H]1CCCCO1)N[C@]1(CCO)C[C@@H]2CCCC[C@@H]2SCN1, C17H31N3O3S

Vibrational wavenumbers, cm⁻¹: 16, 42, 46, 62, 68, 84, 99, 102, 111, 149, 161, 187, 198, 220, 229, 243, 250, 263, 297, 307, 325, 334, 345, 355, 361, 402, 417, 425, 444, 459, 466, 475, 507, 531, 545, 549, 580, 595, 612, 661, 676, 691, 731, 738, 772, 780, 781, 823, 845, 852, 859, 870, 878, 890, 900, 924, 934, 935, 953, 962, 981, 990, 1003, 1008, 1050, 1058, 1063, 1073, 1087, 1095, 1105, 1122, 1123, 1129, 1130, 1142, 1150, 1158, 1167, 1176, 1187, 1223, 1229, 1239, 1242, 1246, 1260, 1283, 1284, 1286, 1299, 1308, 1316, 1318, 1328, 1335, 1341, 1349, 1362, 1371, 1372, 1380, 1382, 1383, 1387, 1389, 1392, 1397, 1401, 1414, 1439, 1460, 1479, 1481, 1481, 1483, 1491, 1492, 1494, 1495, 1501, 1507, 1513, 1517, 1525, 1539, 1581, 1749, 2969, 2990, 2998, 2999, 3022, 3022, 3029, 3029, 3035, 3037, 3037, 3040, 3044, 3055, 3060, 3069, 3075, 3081, 3088, 3092, 3093, 3095, 3108, 3110, 3111, 3116, 3119, 3478, 3556, 3603, 3664
Zero-point energy: 307.2 kcal/mol
Entropy at 298.15 K (vibrations below 60 cm^-1 counted as 60): 661.4 J/(mol K)
Rotational constants (GHz): 0.402, 0.121, 0.116